Conformers (computed, isolated molecules, atoms numbered as in the SMILES, hydrogens last, ±0.4 kJ/mol)

COCCC[C@@H](Br)c1ccco1

| conformer | shape | relative energy (kJ/mol) |
| --- | --- | --- |
| 1 | C1-O2-C3-C4 180°; O2-C3-C4-C5 66°; C3-C4-C5-C6 -76°; C4-C5-C6-Br7 177°; C5-C6-C8-C9 131° | 0.00 |
| 2 | C1-O2-C3-C4 -178°; O2-C3-C4-C5 62°; C3-C4-C5-C6 -179°; C4-C5-C6-Br7 177°; C5-C6-C8-C9 135° | 0.15 |
| 3 | C1-O2-C3-C4 179°; O2-C3-C4-C5 -61°; C3-C4-C5-C6 82°; C4-C5-C6-Br7 67°; C5-C6-C8-C9 134° | 2.46 |
| 4 | C1-O2-C3-C4 81°; O2-C3-C4-C5 71°; C3-C4-C5-C6 -66°; C4-C5-C6-Br7 179°; C5-C6-C8-C9 137° | 2.54 |
| 5 | C1-O2-C3-C4 -179°; O2-C3-C4-C5 66°; C3-C4-C5-C6 -157°; C4-C5-C6-Br7 -55°; C5-C6-C8-C9 1° | 3.39 |

CCOc1cc(NC(=O)Nc2n[nH]c(B(O)O)n2)ccc1OC

| conformer | shape | relative energy (kJ/mol) |
| --- | --- | --- |
| 1 | C1-C2-O3-C4 180°; C2-O3-C4-C5 1°; C5-C6-N7-C8 1°; C6-N7-C8-O9 -1°; N7-C8-N10-C11 -1°; hydrogen bond N7-H···N12 1.94 Å | 0.00 |
| 2 | C1-C2-O3-C4 79°; C2-O3-C4-C5 2°; C5-C6-N7-C8 -2°; C6-N7-C8-O9 0°; N7-C8-N10-C11 1°; hydrogen bond N7-H···N12 1.93 Å | 4.36 |
| 3 | C1-C2-O3-C4 180°; C2-O3-C4-C5 0°; C5-C6-N7-C8 178°; C6-N7-C8-O9 -1°; N7-C8-N10-C11 -4°; hydrogen bond N7-H···N18 1.94 Å | 6.00 |
| 4 | C1-C2-O3-C4 175°; C2-O3-C4-C5 107°; C5-C6-N7-C8 0°; C6-N7-C8-O9 0°; N7-C8-N10-C11 0°; hydrogen bond N7-H···N12 1.93 Å | 9.05 |
| 5 | C1-C2-O3-C4 -180°; C2-O3-C4-C5 1°; C5-C6-N7-C8 -7°; C6-N7-C8-O9 -4°; N7-C8-N10-C11 -177° | 34.96 |

CN[C@@H]1OC[C@H](B(O)O)[C@@H]1OC

| conformer | shape | relative energy (kJ/mol) |
| --- | --- | --- |
| 1 | C1-N2-C3-O4 -158°; C5-C6-B7-O8 121°; C6-B7-O8-H21 -179°; C6-B7-O9-H22 -8°; C6-C10-O11-C12 72°; hydrogen bond O9-H···N2 1.82 Å | 0.00 |
| 2 | C1-N2-C3-O4 -157°; C5-C6-B7-O8 119°; C6-B7-O8-H21 -1°; C6-B7-O9-H22 -7°; C6-C10-O11-C12 72°; hydrogen bond O9-H···N2 1.85 Å | 14.47 |
| 3 | C1-N2-C3-O4 43°; C5-C6-B7-O8 170°; C6-B7-O8-H21 178°; C6-B7-O9-H22 -6°; C6-C10-O11-C12 155° | 22.39 |
| 4 | C1-N2-C3-O4 42°; C5-C6-B7-O8 2°; C6-B7-O8-H21 -179°; C6-B7-O9-H22 179°; C6-C10-O11-C12 155° | 32.82 |
| 5 | C1-N2-C3-O4 -58°; C5-C6-B7-O8 129°; C6-B7-O8-H21 179°; C6-B7-O9-H22 179°; C6-C10-O11-C12 167° | 33.17 |

CN[C@@H]1OC[C@H](B(O)O)[C@H]1OC

| conformer | shape | relative energy (kJ/mol) |
| --- | --- | --- |
| 1 | C1-N2-C3-O4 -61°; C5-C6-B7-O8 -77°; C6-B7-O8-H21 0°; C6-B7-O9-H22 -177°; C6-C10-O11-C12 -167°; hydrogen bond O8-H···N2 1.81 Å | 0.00 |
| 2 | C1-N2-C3-O4 -61°; C5-C6-B7-O8 -162°; C6-B7-O8-H21 1°; C6-B7-O9-H22 179°; C6-C10-O11-C12 -173°; hydrogen bond O8-H···O11 2.10 Å | 5.41 |
| 3 | C1-N2-C3-O4 -159°; C5-C6-B7-O8 99°; C6-B7-O8-H21 3°; C6-B7-O9-H22 2°; C6-C10-O11-C12 -166°; hydrogen bond O9-H···N2 1.82 Å | 10.24 |
| 4 | C1-N2-C3-O4 -61°; C5-C6-B7-O8 103°; C6-B7-O8-H21 3°; C6-B7-O9-H22 -1°; C6-C10-O11-C12 -168°; hydrogen bond O9-H···N2 1.82 Å | 12.28 |